## Enthalpies of homolysis, calculated (gas phase, 298.15 K, ±2 kJ/mol)

### CNC(=O)OCOC(C)=O

bond	radicals formed	enthalpy of homolysis (kJ/mol)
C-O	[CH2]OC(=O)NC + CC([O])=O	377.6
C-O	CNC([O])=O + [CH2]OC(C)=O	379.7
C-H	[CH2]NC(=O)OCOC(C)=O + [H] (hydrogen atom)	394.6
C-C	CNC(=O)OCO[C]=O + [CH3] (methyl radical)	395.3
C-N	[CH3] (methyl radical) + CC(=O)OCOC([NH])=O	403.6
C-O	CNC(=O)OC[O] + C[C]=O (acetyl radical)	403.8
C-O	CN[C]=O + CC(=O)OC[O]	404.2
C-H	[CH2]C(=O)OCOC(=O)NC + [H] (hydrogen atom)	412.4
C-H	CNC(=O)O[CH]OC(C)=O + [H] (hydrogen atom)	423.3
C-N	C[NH] + CC(=O)OCO[C]=O	429.6
N-H	C[N]C(=O)OCOC(C)=O + [H] (hydrogen atom)	453.9

### O=[N+]([O-])NC1CCCC1

bond	radicals formed	enthalpy of homolysis (kJ/mol)
N-N	O=[N+][O-] + [NH]C1CCCC1	215.0
C-N	[NH][N+](=O)[O-] + [CH]1CCCC1	371.8
C-H	O=[N+]([O-])N[C]1CCCC1 + [H] (hydrogen atom)	387.7
C-H	O=[N+]([O-])NC1C[CH]CC1 + [H] (hydrogen atom)	401.6
C-H	O=[N+]([O-])NC1[CH]CCC1 + [H] (hydrogen atom)	406.0
N-H	O=[N+]([O-])[N]C1CCCC1 + [H] (hydrogen atom)	414.5